## Conformers of COC(=O)/C=C\c1ccccc1, computed (isolated molecules, atoms numbered as in the SMILES, hydrogens last, machine-learned potential, ±0.4 kJ/mol)

{"conformer": "1", "shape": "C1-O2-C3-O4 0°; O2-C3-C5-C6 180°; C5-C6-C7-C8 180°", "energy_above_the_lowest_kj_per_mol": 0.00}
{"conformer": "2", "shape": "C1-O2-C3-O4 4°; O2-C3-C5-C6 44°; C5-C6-C7-C8 39°", "energy_above_the_lowest_kj_per_mol": 3.46}
{"conformer": "3", "shape": "C1-O2-C3-O4 -173°; O2-C3-C5-C6 69°; C5-C6-C7-C8 32°", "energy_above_the_lowest_kj_per_mol": 27.44}
{"conformer": "4", "shape": "C1-O2-C3-O4 176°; O2-C3-C5-C6 132°; C5-C6-C7-C8 154°", "energy_above_the_lowest_kj_per_mol": 33.74}